**Calculated electron affinities of radicals (isolated molecules, 298.15 K, ±0.6 kcal/mol)**

radical,anion,electron affinity (kcal/mol)
CC(=O)[CH]C(C)c1ccccc1,CC(=O)[CH-]C(C)c1ccccc1,44.2
[CH2]C(=O)CC(C)c1ccccc1,[CH2-]C(=O)CC(C)c1ccccc1,46.6
CCNS(=O)(=O)[CH]F,CCNS(=O)(=O)[CH-]F,47.4
[CH2]C(=O)c1ccc2c(c1)C(C=C)(C(N)=O)C(OCC)N2,C=CC1(C(N)=O)c2cc(C([CH2-])=O)ccc2NC1OCC,49.6
C#Cc1oc(C(N)=O)cc1NC([CH2])=O,C#Cc1oc(C(N)=O)cc1NC([CH2-])=O,50.2
[CH2]C(=O)Nc1cnns1,[CH2-]C(=O)Nc1cnns1,59.4
C=CC1(C(N)=O)c2cc(C(C)=O)ccc2[N]C1OCC,C=CC1(C(N)=O)c2cc(C(C)=O)ccc2[N-]C1OCC,61.2
[NH]c1cc2ccc([N+](=O)[O-])cc2o1,[NH-]c1cc2ccc([N+](=O)[O-])cc2o1,63.1
CCC1=Cc2cccc(C(F)(F)F)c2[N]1,CCc1cc2cccc(C(F)(F)F)c2[n-]1,66.0
C#Cc1oc(C(N)=O)cc1[N]C(C)=O,C#Cc1oc(C(N)=O)cc1[N-]C(C)=O,67.8
CC[N]S(=O)(=O)CF,CC[N-]S(=O)(=O)CF,73.5
C#Cc1oc(C([NH])=O)cc1NC(C)=O,C#Cc1oc(C([NH-])=O)cc1NC(C)=O,76.5
CC(=O)[N]c1cnns1,CC(=O)[N-]c1cnns1,78.8
[C]#Cc1oc(C(N)=O)cc1NC(C)=O,[C-]#Cc1oc(C(N)=O)cc1NC(C)=O,79.4
C=CC1(C([NH])=O)c2cc(C(C)=O)ccc2NC1OCC,C=CC1(C([NH-])=O)c2cc(C(C)=O)ccc2NC1OCC,80.2